Bond dissociation enthalpies of C#CCCC(CN)CCl (calculated, isolated molecules, 298.15 K, machine-learned potential, ±0.5 kcal/mol)

| bond | radicals formed | bond dissociation enthalpy (kcal/mol) |
| --- | --- | --- |
| C-C | [C]#C + [CH2]CC(CN)CCl | 124.9 |
| C-C | C#C[CH2] + [CH2]C(CN)CCl | 78.8 |
| C-C | C#CC[CH2] + NC[CH]CCl | 88.1 |
| C-C | C#CCC[CH]CCl + [CH2]N | 80.6 |
| C-N | C#CCCC([CH2])CCl + [NH2] (amino radical) | 85.8 |
| C-C | C#CCC[CH]CN + [CH2]Cl | 88.1 |
| C-Cl | C#CCCC([CH2])CN + [Cl] (chlorine atom) | 85.6 |
| C-H | [C]#CCCC(CN)CCl + [H] (hydrogen atom) | 133.2 |
| C-H | C#C[CH]CC(CN)CCl + [H] (hydrogen atom) | 88.6 |
| C-H | C#CC[CH]C(CN)CCl + [H] (hydrogen atom) | 100.2 |
| C-H | C#CCC[C](CN)CCl + [H] (hydrogen atom) | 95.9 |
| C-H | C#CCCC([CH]N)CCl + [H] (hydrogen atom) | 92.0 |
| N-H | C#CCCC(C[NH])CCl + [H] (hydrogen atom) | 98.9 |
| C-H | C#CCCC([CH]Cl)CN + [H] (hydrogen atom) | 97.2 |